Tautomeric equilibria, calculated (isolated molecules, 298.15 K, from a machine-learned potential, ±2 kJ/mol)

tautomer A: tautomer B, ΔH (A to B) (kJ/mol), ΔG (A to B) (kJ/mol), B at equilibrium (%)
- CSc1ccc2nc(SC)[nH]c2c1: CSc1ccc2[nH]c(SC)nc2c1, -0.3, -0.7, 57
- C=CCC(=O)c1cccc(F)c1: CC=CC(=O)c1cccc(F)c1, -15.8, -16.2, >99
- C=CCC(=O)c1cccc(F)c1: C=CC=C(O)c1cccc(F)c1, 23.1, 24.1, <1
- Nc1nc(CO)ns1: N=c1nc(CO)[nH]s1, 79.3, 77.7, <1
- Nc1nc(CO)ns1: N=c1[nH]c(CO)ns1, 54.6, 54.9, <1
- CCc1oc(C=O)cc1C(C)C: CC=c1oc(=CO)cc1C(C)C, 63.1, 63.6, <1
- CCc1oc(C=O)cc1C(C)C: CC=C1OC(C=O)C=C1C(C)C, 65.7, 64.2, <1
- NCCC#CC[N+](=O)[O-]: NCCC#CC=[N+]([O-])O, 31.0, 31.4, <1
- CPOC(C)=O: C=C(O)OPC, 108.1, 108.0, <1
- C#CCC(N=O)c1cccs1: C#CCC(=NO)c1cccs1, -80.3, -76.0, >99
- COC(=O)c1csc(O)n1: COC(=O)c1csc(=O)[nH]1, -43.6, -44.0, >99
- CCC(=O)c1cccc(N(C)C)c1: CC=C(O)c1cccc(N(C)C)c1, 49.3, 48.1, <1
- [N-]=[N+]=NC=CS: [N-]=[N+]=NCC=S, 29.4, 28.9, <1
- N#CC(O)C(=O)OCC1CC1: N#CC(O)=C(O)OCC1CC1, 80.9, 81.1, <1
- N#CC(O)C(=O)OCC1CC1: N#CC(=O)C(O)OCC1CC1, 77.5, 75.1, <1